Distorted molecules, computed positions (Å) and forces (meV/Å, ±9). Atoms in the order of the SMILES, hydrogens last

C=C[C@@H](CC#N)C[C@H](C=C)CCO

Energy above the relaxed shape: 474 meV

atom x y z Fx Fy Fz
C1 0.630 1.745 2.664 -616 -3111 -596
C2 -0.315 1.580 1.728 506 488 365
C3 -0.812 0.275 1.202 323 -845 1114
C4 -2.289 0.075 1.575 -279 -591 205
C5 -3.188 1.080 1.019 -983 1789 -1483
N6 -3.820 1.912 0.476 1099 -1596 1158
C7 -0.633 0.147 -0.275 406 -62 -1642
C8 0.859 0.292 -0.752 -1652 668 -563
C9 0.939 0.275 -2.266 -1130 -285 -606
C10 -0.063 0.076 -3.170 2132 735 226
C11 1.786 -0.737 -0.157 -616 -285 1862
C12 1.376 -2.207 -0.315 1213 1270 -560
O13 1.545 -2.631 -1.643 -1756 1187 -2009
H14 1.088 0.831 3.103 -232 878 -235
H15 0.935 2.669 3.007 549 1732 584
H16 -0.760 2.463 1.300 -219 220 -191
H17 -0.240 -0.542 1.707 -500 510 -193
H18 -2.640 -0.912 1.247 125 215 -49
H19 -2.413 0.093 2.648 64 27 374
H20 -1.088 -0.807 -0.671 556 732 528
H21 -1.231 0.945 -0.744 258 -128 -31
H22 1.223 1.303 -0.437 -268 -693 -144
H23 1.938 0.412 -2.632 392 31 -297
H24 0.153 0.132 -4.249 -147 -158 720
H25 -1.068 -0.005 -2.864 -982 -235 210
H26 2.767 -0.568 -0.543 797 -137 -292
H27 1.832 -0.526 0.938 139 -149 -597
H28 0.398 -2.366 0.084 -914 -224 108
H29 2.065 -2.807 0.239 361 -397 558
H30 0.996 -2.006 -2.243 1376 -1581 1474

O=[N+]([O-])/N=C/C=C/OC(F)(F)F

Energy above the relaxed shape: 2460 meV

atom x y z Fx Fy Fz
O1 0.052 3.402 -1.996 -281 3990 2673
N2 -0.026 2.617 -2.835 659 -5864 4184
O3 0.231 2.561 -3.933 727 1160 -6456
N4 -0.249 1.090 -2.299 -2944 2744 -13723
C5 -0.143 0.925 -1.180 730 -4029 10383
C6 -0.480 -0.355 -0.617 1136 -625 4176
C7 -0.097 -0.546 0.745 -1250 -1634 -4272
O8 -0.328 -1.815 1.285 651 617 -439
C9 0.148 -2.006 2.536 532 -318 -160
F10 -0.330 -3.142 2.974 667 -739 -214
F11 1.544 -1.999 2.611 -2363 17 -165
F12 -0.335 -1.091 3.329 451 1274 945
H13 0.338 1.479 -0.501 1383 3340 2485
H14 -0.979 -1.050 -1.270 -98 -452 402
H15 0.521 0.105 1.323 -2 520 181

COC(=O)c1ccc(CO)o1

Energy above the relaxed shape: 3497 meV

atom x y z Fx Fy Fz
C1 -3.109 1.115 2.156 -441 -6401 -3511
O2 -1.981 1.321 1.253 291 -2689 1171
C3 -1.405 0.129 1.003 -506 -6043 -3338
O4 -1.898 -1.155 1.166 2465 7712 96
C5 -0.206 0.302 0.006 241 -309 892
C6 0.414 1.465 -0.448 2136 -8750 -224
C7 1.560 1.053 -1.132 65 -3428 -54
C8 1.658 -0.338 -1.129 -3374 772 1209
C9 2.452 -1.443 -1.740 -3616 -841 -1454
O10 2.968 -2.273 -0.806 5403 915 -1913
O11 0.530 -0.809 -0.427 -195 1132 614
H12 -3.930 0.428 1.595 1838 1768 1093
H13 -3.428 2.015 2.267 -2249 5389 1371
H14 -2.868 0.522 3.007 566 117 724
H15 0.051 2.311 -0.362 -3086 7965 991
H16 2.281 1.490 -1.696 1657 2265 -1230
H17 1.795 -2.118 -2.483 913 1840 1327
H18 3.168 -0.979 -2.339 1684 331 -742
H19 2.382 -2.621 -0.245 -3790 -1745 2982

N/C=C/C=C\C(F)(F)F

Energy above the relaxed shape: 2706 meV

atom x y z Fx Fy Fz
N1 -0.626 -2.276 -2.026 134 177 73
C2 0.239 -1.438 -1.361 73 -159 -123
C3 -0.115 -0.516 -0.444 -35 187 218
C4 0.905 0.238 0.243 -725 -320 -235
C5 0.797 1.207 1.167 4039 120 126
C6 -0.107 1.922 1.906 -10277 -2334 -2552
F7 -1.576 1.307 1.205 1270 -71 -18
F8 -0.523 1.550 3.067 1948 855 1777
F9 -0.475 3.114 1.596 2013 1709 1019
H10 -1.599 -2.025 -2.005 -25 13 28
H11 -0.320 -2.624 -2.916 17 -23 20
H12 1.285 -1.604 -1.585 32 -29 -39
H13 -1.158 -0.350 -0.223 11 182 156
H14 1.922 -0.021 -0.034 7 97 55
H15 1.689 1.660 1.574 1519 -404 -503

OOCF

Energy above the relaxed shape: 506 meV

atom x y z Fx Fy Fz
O1 0.060 0.979 1.259 -3381 2489 -570
O2 0.736 0.516 0.145 2775 354 -1336
C3 0.186 -0.595 -0.361 -941 -1181 -431
F4 -1.013 -0.247 -0.960 -238 195 -1118
H5 -0.623 1.642 0.783 2064 -2124 1819
H6 0.911 -1.064 -1.126 -1189 902 1332
H7 -0.219 -1.233 0.415 910 -635 303

CO/C(C)=N/CC1CCC1

Energy above the relaxed shape: 1442 meV

atom x y z Fx Fy Fz
C1 2.074 2.103 0.712 3021 -444 601
O2 1.516 1.675 1.929 -222 -392 322
C3 0.602 0.706 1.821 -2188 -226 -4806
C4 -0.003 0.323 3.071 -1107 -935 3727
N5 0.148 0.324 0.603 3003 1314 3528
C6 -0.837 -0.713 0.584 -713 427 -1038
C7 -1.117 -1.110 -0.884 3995 3941 474
C8 -1.351 0.024 -1.904 -1017 -1605 -1586
C9 -0.575 -0.788 -3.066 -798 -1645 5101
C10 0.071 -1.590 -1.700 1414 1498 -1852
H11 2.858 2.833 1.018 -741 -339 -366
H12 2.605 1.266 0.204 -569 454 269
H13 1.370 2.516 0.065 -1202 678 -969
H14 0.113 -0.788 3.249 -26 1142 -116
H15 -1.134 0.496 3.184 1568 -94 -751
H16 0.446 0.878 3.970 -397 -881 -1424
H17 -0.530 -1.610 1.123 -178 41 314
H18 -1.730 -0.227 1.003 -305 -780 156
H19 -1.802 -1.808 -0.923 -3890 -3355 -166
H20 -2.393 0.269 -2.122 9 -43 -22
H21 -0.856 0.917 -1.670 920 1057 519
H22 -1.233 -1.500 -3.541 -98 62 -392
H23 0.103 -0.310 -3.685 1057 931 -1151
H24 1.060 -1.126 -1.398 -1293 -154 -303
H25 0.273 -2.639 -1.800 -243 -649 -67